**Computed conformers (gas phase, atoms numbered as in the SMILES, hydrogens last, ±0.4 kJ/mol)**

**O=C(NCS)NCS**

conformer: shape | ΔE (kJ/mol)
1: O1-C2-N3-C4 -11°; C2-N3-C4-S5 -73°; N3-C4-S5-H12 70°; O1-C2-N6-C7 -11°; C2-N6-C7-S8 -74° | 0.00
2: O1-C2-N3-C4 -163°; C2-N3-C4-S5 -78°; N3-C4-S5-H12 -53°; O1-C2-N6-C7 -9°; C2-N6-C7-S8 -72° | 9.21
3: O1-C2-N3-C4 -170°; C2-N3-C4-S5 -80°; N3-C4-S5-H12 168°; O1-C2-N6-C7 -9°; C2-N6-C7-S8 -72° | 13.18
4: O1-C2-N3-C4 -12°; C2-N3-C4-S5 -73°; N3-C4-S5-H12 70°; O1-C2-N6-C7 -160°; C2-N6-C7-S8 172° | 18.69
5: O1-C2-N3-C4 -164°; C2-N3-C4-S5 -78°; N3-C4-S5-H12 -56°; O1-C2-N6-C7 -8°; C2-N6-C7-S8 171° | 19.87

**O=C(NCS)NC[N+](=O)[O-]**

1: O1-C2-N3-C4 -10°; C2-N3-C4-S5 -75°; N3-C4-S5-H14 71°; O1-C2-N6-C7 -12°; C2-N6-C7-N8 -76° | 0.00
2: O1-C2-N3-C4 13°; C2-N3-C4-S5 76°; N3-C4-S5-H14 -68°; O1-C2-N6-C7 -17°; C2-N6-C7-N8 -75° | 2.06
3: O1-C2-N3-C4 -166°; C2-N3-C4-S5 -73°; N3-C4-S5-H14 -51°; O1-C2-N6-C7 -10°; C2-N6-C7-N8 -73° | 8.50
4: O1-C2-N3-C4 -5°; C2-N3-C4-S5 -74°; N3-C4-S5-H14 70°; O1-C2-N6-C7 -156°; C2-N6-C7-N8 -96°; hydrogen bond N3-H···O10 2.11 Å | 8.71

**O=C(NCc1ccccc1)NCC1CC1**

1: O1-C2-N3-C4 -13°; C2-N3-C4-C5 -86°; N3-C4-C5-C6 -102°; O1-C2-N11-C12 -13°; C2-N11-C12-C13 -78° | 0.00
2: O1-C2-N3-C4 13°; C2-N3-C4-C5 86°; N3-C4-C5-C6 103°; O1-C2-N11-C12 10°; C2-N11-C12-C13 -174° | 1.10
3: O1-C2-N3-C4 -162°; C2-N3-C4-C5 -76°; N3-C4-C5-C6 141°; O1-C2-N11-C12 -13°; C2-N11-C12-C13 176° | 1.28
4: O1-C2-N3-C4 -160°; C2-N3-C4-C5 -78°; N3-C4-C5-C6 -38°; O1-C2-N11-C12 -12°; C2-N11-C12-C13 -89° | 1.56
5: O1-C2-N3-C4 -12°; C2-N3-C4-C5 177°; N3-C4-C5-C6 105°; O1-C2-N11-C12 -12°; C2-N11-C12-C13 -77° | 3.96

**O=C(NCc1ccccc1)NC[N+](=O)[O-]**

1: O1-C2-N3-C4 -13°; C2-N3-C4-C5 -98°; N3-C4-C5-C6 55°; O1-C2-N11-C12 17°; C2-N11-C12-N13 71° | 0.00
2: O1-C2-N3-C4 -8°; C2-N3-C4-C5 -92°; N3-C4-C5-C6 69°; O1-C2-N11-C12 -13°; C2-N11-C12-N13 -74° | 0.62
3: O1-C2-N3-C4 -10°; C2-N3-C4-C5 -87°; N3-C4-C5-C6 78°; O1-C2-N11-C12 -12°; C2-N11-C12-N13 -75° | 0.64
4: O1-C2-N3-C4 -168°; C2-N3-C4-C5 -72°; N3-C4-C5-C6 -26°; O1-C2-N11-C12 -13°; C2-N11-C12-N13 -74° | 0.84
5: O1-C2-N3-C4 -7°; C2-N3-C4-C5 177°; N3-C4-C5-C6 91°; O1-C2-N11-C12 -12°; C2-N11-C12-N13 -75° | 4.19

**O=C(O)CNC(=O)NCBr**

1: O1-C2-O3-H11 1°; O1-C2-C4-N5 7°; C2-C4-N5-C6 -168°; C4-N5-C6-O7 -6°; N5-C6-N8-C9 -6° | 0.00
2: O1-C2-O3-H11 1°; O1-C2-C4-N5 -10°; C2-C4-N5-C6 -75°; C4-N5-C6-O7 -9°; N5-C6-N8-C9 0° | 1.32
3: O1-C2-O3-H11 -180°; O1-C2-C4-N5 -120°; C2-C4-N5-C6 -76°; C4-N5-C6-O7 2°; N5-C6-N8-C9 171°; hydrogen bond O3-H···O7 1.79 Å | 3.29
4: O1-C2-O3-H11 -2°; O1-C2-C4-N5 164°; C2-C4-N5-C6 -66°; C4-N5-C6-O7 -7°; N5-C6-N8-C9 0° | 5.75
5: O1-C2-O3-H11 1°; O1-C2-C4-N5 39°; C2-C4-N5-C6 -89°; C4-N5-C6-O7 -149°; N5-C6-N8-C9 174°; hydrogen bond N8-H···O1 1.99 Å | 9.21

**O=C(O)CNC(=O)NCC1CC1**

1: O1-C2-O3-H13 -179°; O1-C2-C4-N5 -122°; C2-C4-N5-C6 -80°; C4-N5-C6-O7 11°; N5-C6-N8-C9 -164°; hydrogen bond O3-H···O7 1.74 Å | 0.00
2: O1-C2-O3-H13 0°; O1-C2-C4-N5 9°; C2-C4-N5-C6 84°; C4-N5-C6-O7 15°; N5-C6-N8-C9 -170° | 0.70
3: O1-C2-O3-H13 0°; O1-C2-C4-N5 -12°; C2-C4-N5-C6 -80°; C4-N5-C6-O7 -14°; N5-C6-N8-C9 170° | 1.13
4: O1-C2-O3-H13 -180°; O1-C2-C4-N5 -121°; C2-C4-N5-C6 -74°; C4-N5-C6-O7 1°; N5-C6-N8-C9 177°; hydrogen bond O3-H···O7 1.74 Å | 2.13
5: O1-C2-O3-H13 -180°; O1-C2-C4-N5 -122°; C2-C4-N5-C6 -77°; C4-N5-C6-O7 5°; N5-C6-N8-C9 -9°; hydrogen bond O3-H···O7 1.73 Å | 3.70